Isomers of C7H7NO3 (computed, isolated molecules, 298.15 K, machine-learned potential, ±0.2 kcal/mol)

isomer: ΔH relative to the lowest isomer listed (kcal/mol)
- C#CCC(=O)/N=C/CC(=O)O: 0.0
- C#CCC(=O)/N=C\CC(=O)O: 0.5